**Tautomers, computed (gas phase, 298.15 K, from a machine-learned potential, ±2 kJ/mol)**

tautomer A,tautomer B,ΔH (A to B) (kJ/mol),ΔG (A to B) (kJ/mol),B at equilibrium (%)
S=C1CC=C(Cc2ccccc2)S1,Sc1ccc(Cc2ccccc2)s1,-33.3,-34.1,>99